## Calculated conformers of CO[C@@H]1CCCCC[C@@H]1NC(=O)[C@@H]1CC[C@@H](P(C)C)N1 (gas phase, atoms numbered as in the SMILES, hydrogens last, ±0.4 kJ/mol)

conformer	shape	relative energy (kJ/mol)
1	C1-O2-C3-C4 -70°; C8-C9-N10-C11 86°; C9-N10-C11-O12 3°; N10-C11-C13-C14 139°; C15-C16-P17-C18 -164°	0.0
2	C1-O2-C3-C4 -167°; C8-C9-N10-C11 78°; C9-N10-C11-O12 -10°; N10-C11-C13-C14 -83°; C15-C16-P17-C18 -176°; hydrogen bond N20-H···O12 2.17 Å	3.1
3	C1-O2-C3-C4 -174°; C8-C9-N10-C11 74°; C9-N10-C11-O12 -5°; N10-C11-C13-C14 125°; C15-C16-P17-C18 67°	3.5
4	C1-O2-C3-C4 -175°; C8-C9-N10-C11 81°; C9-N10-C11-O12 -4°; N10-C11-C13-C14 126°; C15-C16-P17-C18 -64°; hydrogen bond N10-H···N20 2.11 Å	5.1
5	C1-O2-C3-C4 -72°; C8-C9-N10-C11 83°; C9-N10-C11-O12 6°; N10-C11-C13-C14 -74°; C15-C16-P17-C18 47°; hydrogen bond N20-H···O12 2.22 Å	8.3